**Computed enthalpies of isomers of C17H28N4O2 (gas phase, 298.15 K, ±1.4 kJ/mol)**

isomer	ΔH relative to the lowest isomer listed (kJ/mol)
CCOc1cc(N)c(NN)c([C@H](O)[C@]2(N)CC[C@@H]3CC[C@H]3C2)c1	20
CCOc1cc(N)c(NN)c([C@H](O)[C@@]2(N)CC[C@H]3CC[C@H]3C2)c1	11
CCOc1cc(N)c(NN)c([C@H](O)[C@]2(N)CC[C@H]3CC[C@H]3C2)c1	8
CCOc1cc(N)c(NN)c([C@H](O)[C@]2(N)CC[C@@H]3CC[C@@H]3C2)c1	0